Molecules relaxed and distorted: computed positions (Å); atoms in the order of the SMILES, hydrogens last

# C#CC/C(O)=C\C=C

Relaxed:
16
positions
C 1.77 2.21 2.23
C 1.05 1.82 1.35
C 0.24 1.29 0.24
C 0.74 -0.06 -0.21
O 2.09 -0.21 -0.24
C -0.03 -1.07 -0.64
C -1.48 -1.04 -0.74
C -2.21 -2.07 -1.19
H 2.37 2.57 3.02
H 0.30 1.99 -0.59
H -0.80 1.23 0.55
H 2.49 0.44 0.35
H 0.47 -1.97 -0.95
H -2.00 -0.14 -0.44
H -3.28 -2.02 -1.24
H -1.73 -2.99 -1.50

1.04 eV higher:
16
positions
C 1.77 2.26 2.19
C 0.96 1.83 1.36
C 0.27 1.31 0.30
C 0.71 -0.09 -0.20
O 2.10 -0.26 -0.27
C 0.01 -1.08 -0.67
C -1.46 -1.04 -0.70
C -2.26 -2.13 -1.21
H 2.34 2.64 2.98
H 0.32 1.94 -0.58
H -0.80 1.28 0.55
H 2.48 0.39 0.28
H 0.50 -2.00 -1.03
H -2.06 -0.11 -0.39
H -3.25 -1.97 -1.21
H -1.67 -3.02 -1.44

# CC#CC/C(O)=C\C=O

4.68 eV higher:
17
positions
C 2.11 2.00 2.24
C 1.32 1.46 1.38
C 0.69 0.93 0.27
C -0.19 0.34 -0.79
C -0.66 -1.12 -0.19
O -0.24 -1.49 0.87
C -1.35 -1.81 -1.21
C -1.97 -1.43 -2.52
O -1.74 -0.43 -2.91
H 1.45 2.26 3.05
H 2.91 1.23 2.59
H 2.64 2.83 1.91
H -1.00 0.98 -0.93
H 0.47 0.29 -1.69
H 0.35 -0.99 1.32
H -1.72 -2.86 -0.76
H -2.42 -2.25 -2.99

Relaxed:
17
positions
C 2.14 1.96 2.27
C 1.30 1.37 1.23
C 0.61 0.93 0.34
C -0.23 0.33 -0.69
C -0.68 -1.07 -0.31
O -0.28 -1.54 0.88
C -1.45 -1.85 -1.10
C -1.94 -1.44 -2.40
O -1.73 -0.36 -2.94
H 1.54 2.30 3.11
H 2.87 1.24 2.63
H 2.68 2.82 1.87
H -1.12 0.94 -0.88
H 0.29 0.28 -1.64
H 0.26 -0.87 1.30
H -1.71 -2.84 -0.74
H -2.55 -2.20 -2.92

# CP(C)CSSCC#N

Relaxed:
19
positions
C -1.09 -1.06 1.34
P -0.63 -1.91 -0.22
C -2.10 -1.55 -1.25
C 0.61 -0.73 -0.91
S -0.03 0.96 -1.16
S 1.66 2.09 -1.30
C 1.89 2.62 0.43
C 2.05 1.50 1.34
N 2.15 0.58 2.04
H -1.44 -0.04 1.17
H -1.87 -1.63 1.83
H -0.22 -1.03 2.00
H -2.92 -2.18 -0.91
H -1.89 -1.81 -2.29
H -2.42 -0.51 -1.20
H 1.44 -0.68 -0.21
H 0.96 -1.11 -1.87
H 2.80 3.24 0.44
H 1.05 3.23 0.74

4.23 eV higher:
19
positions
C -1.03 -1.11 1.37
P -0.50 -1.90 -0.21
C -2.14 -1.50 -1.08
C 0.66 -0.72 -0.74
S -0.08 0.87 -1.22
S 1.65 2.11 -1.44
C 1.94 2.65 0.42
C 2.03 1.48 1.35
N 2.14 0.49 2.25
H -1.48 -0.05 1.18
H -1.79 -1.60 1.90
H -0.28 -1.16 1.95
H -2.90 -2.11 -0.87
H -1.93 -1.75 -2.35
H -2.38 -0.50 -1.19
H 1.41 -0.72 -0.14
H 0.94 -1.12 -1.88
H 2.84 3.27 0.37
H 1.02 3.25 0.64

# O=C1C[C@H](O)CN1[N+](=O)[O-]

0.75 eV higher:
16
positions
O -0.97 -1.50 -1.84
C -0.48 -0.98 -0.93
C -0.48 -1.36 0.51
C -0.06 -0.15 1.37
O -1.33 0.54 1.63
C 0.76 0.67 0.40
N 0.22 0.28 -0.93
N 0.61 0.92 -2.11
O 0.01 0.66 -3.05
O 1.41 1.80 -1.95
H -1.44 -1.81 0.87
H 0.28 -2.17 0.66
H 0.39 -0.36 2.27
H -1.21 1.29 2.08
H 1.78 0.42 0.38
H 0.65 1.75 0.58

Relaxed:
16
positions
O -0.96 -1.54 -1.84
C -0.51 -0.95 -0.90
C -0.48 -1.39 0.55
C -0.13 -0.15 1.34
O -1.35 0.49 1.64
C 0.72 0.68 0.37
N 0.14 0.30 -0.91
N 0.57 0.96 -2.06
O 0.06 0.65 -3.11
O 1.43 1.81 -1.87
H -1.44 -1.81 0.84
H 0.29 -2.16 0.64
H 0.43 -0.37 2.25
H -1.17 1.32 2.10
H 1.78 0.41 0.42
H 0.62 1.75 0.54

# OB(O)[C@H]1C[C@@H]1Oc1ccccc1

Relaxed:
24
positions
O -2.43 -2.50 -1.00
B -1.07 -2.46 -1.04
O -0.39 -3.57 -0.60
C -0.39 -1.17 -1.55
C -1.09 -0.30 -2.59
C -1.01 0.17 -1.20
O -0.15 1.24 -0.97
C 0.41 1.32 0.27
C 0.17 0.42 1.30
C 0.80 0.60 2.53
C 1.66 1.67 2.74
C 1.89 2.57 1.70
C 1.27 2.40 0.47
H -2.76 -3.33 -0.65
H 0.56 -3.47 -0.64
H 0.70 -1.12 -1.59
H -2.04 -0.64 -2.96
H -0.45 0.21 -3.30
H -1.91 0.17 -0.59
H -0.50 -0.42 1.15
H 0.60 -0.10 3.33
H 2.14 1.81 3.70
H 2.56 3.41 1.85
H 1.44 3.09 -0.35

9.29 eV higher:
24
positions
O -2.52 -2.32 -0.93
B -1.06 -2.46 -1.01
O -0.34 -3.54 -0.66
C -0.48 -1.08 -1.63
C -1.12 -0.35 -2.47
C -0.95 0.26 -1.10
O -0.25 1.20 -0.84
C 0.44 1.39 0.37
C 0.29 0.49 1.33
C 0.98 0.54 2.61
C 1.58 1.64 2.75
C 1.89 2.41 1.65
C 1.40 2.38 0.32
H -2.71 -3.31 -0.58
H 0.44 -3.47 -0.52
H 0.56 -0.99 -1.72
H -1.81 -0.56 -2.97
H -0.32 0.31 -3.22
H -1.88 0.19 -0.62
H -0.41 -0.43 1.20
H 0.77 -0.16 3.31
H 2.08 1.68 3.85
H 2.62 3.47 1.91
H 1.57 3.02 -0.28

# C=C[C@H](O/C=C/C(=O)O)c1ccc([N+](=O)[O-])cc1

Relaxed:
29
positions
C -1.58 2.87 -2.09
C -0.45 2.32 -1.65
C -0.38 1.51 -0.39
O 0.62 2.12 0.43
C 0.66 1.76 1.72
C -0.10 0.85 2.35
C 0.13 0.65 3.78
O 0.94 1.21 4.47
O -0.70 -0.30 4.28
C -0.03 0.07 -0.70
C -1.05 -0.86 -0.91
C -0.75 -2.17 -1.24
C 0.58 -2.54 -1.35
N 0.91 -3.92 -1.70
O -0.03 -4.70 -1.87
O 2.09 -4.22 -1.81
C 1.62 -1.64 -1.14
C 1.30 -0.33 -0.81
H -1.61 3.42 -3.02
H -2.50 2.77 -1.53
H 0.48 2.41 -2.20
H -1.34 1.55 0.13
H 1.41 2.31 2.27
H -0.85 0.25 1.87
H -0.48 -0.37 5.22
H -2.08 -0.55 -0.82
H -1.53 -2.90 -1.41
H 2.64 -1.97 -1.24
H 2.09 0.39 -0.64

6.83 eV higher:
29
positions
C -1.54 2.87 -2.03
C -0.43 2.30 -1.62
C -0.38 1.51 -0.19
O 0.52 2.11 0.42
C 0.60 1.89 1.67
C -0.12 0.88 2.40
C 0.12 0.67 3.85
O 1.01 1.20 4.47
O -0.74 -0.35 4.25
C -0.14 0.18 -0.70
C -1.07 -0.87 -1.00
C -0.71 -2.15 -1.25
C 0.57 -2.65 -1.34
N 0.95 -3.93 -1.74
O -0.13 -4.60 -1.84
O 2.05 -4.19 -1.80
C 1.52 -1.46 -1.20
C 1.37 -0.34 -0.85
H -1.65 3.39 -3.04
H -2.49 2.90 -1.52
H 0.49 2.56 -2.20
H -1.35 1.45 0.18
H 1.42 2.31 2.29
H -0.89 0.21 1.96
H -0.53 -0.36 5.23
H -1.93 -0.69 -0.84
H -1.53 -2.94 -1.47
H 2.54 -1.97 -1.22
H 2.13 0.38 -0.64